Calculated positions (Å) and forces (meV/Å, ±9), distorted molecules. Atoms in the order of the SMILES, hydrogens last

O=C[C@H]1C[C@@H]1S

Energy above the relaxed shape: 314 meV

12
positions, forces
O 2.409 0.023 -0.133 -992 -148 1117
C 1.595 -0.645 0.491 -492 -1280 -2113
C 0.082 -0.460 0.445 1068 878 281
C -0.295 1.005 0.588 -756 8 152
C -0.524 0.316 -0.732 537 218 1752
S -2.170 0.043 -1.237 -832 1066 642
H 1.892 -1.643 0.893 148 623 444
H -0.546 -1.206 0.927 266 178 -60
H 0.513 1.723 0.680 18 -260 -253
H -1.149 1.238 1.217 6 -133 -248
H 0.157 0.592 -1.477 871 204 -938
H -1.942 -1.072 -1.837 158 -1351 -777

C#CC[C@H](Cl)CCC(=O)O

Energy above the relaxed shape: 339 meV

19
positions, forces
C 3.249 -1.566 -1.045 -635 300 -125
C 2.127 -1.244 -1.385 1200 -404 250
C 0.769 -0.915 -1.802 -40 -539 2952
C 0.113 0.159 -0.930 2966 -299 1871
Cl 1.019 1.703 -1.163 -112 75 -70
C 0.118 -0.175 0.592 503 -246 -1277
C -0.637 0.816 1.460 -516 -1549 -1433
C -2.117 0.737 1.203 -578 246 -52
O -2.693 -0.021 0.460 418 55 99
O -2.791 1.645 1.938 437 187 215
H 4.246 -1.799 -0.726 -389 54 -151
H 0.760 -0.564 -2.764 -58 586 -2550
H 0.157 -1.808 -1.689 -128 -115 -293
H -0.822 0.329 -1.289 -2724 530 -856
H -0.318 -1.172 0.647 -123 -5 290
H 1.177 -0.267 0.887 -452 155 33
H -0.478 0.598 2.471 144 -409 1598
H -0.274 1.789 1.325 298 1519 -366
H -3.725 1.556 1.737 -210 -141 -135

NC/C=C/P

Energy above the relaxed shape: 154 meV

13
positions, forces
N 1.285 0.541 1.666 -97 -1 43
C 0.314 -0.509 1.421 -1498 70 1643
C -0.432 -0.484 0.112 -53 -1 110
C -0.290 0.438 -0.843 1 0 1
P -1.293 0.551 -2.353 6 10 16
H 1.992 0.546 0.942 -9 -31 6
H 0.839 1.448 1.646 4 -7 2
H 0.824 -1.471 1.506 -69 10 81
H -0.487 -0.493 2.316 1698 -51 -1901
H -1.135 -1.299 -0.036 14 6 4
H 0.404 1.257 -0.687 -2 6 0
H -1.813 -0.760 -2.319 -5 -11 1
H -0.281 0.236 -3.288 8 -2 -8

CN(C[Si](C)(C)C)C(=O)CN

Energy above the relaxed shape: 161 meV

29
positions, forces
C 1.327 1.727 0.770 -26 11 -17
N 1.074 0.475 0.089 12 13 -27
C 0.618 -0.643 0.918 16 -25 -33
Si -1.260 -0.871 0.911 -106 -28 32
C -1.646 -2.350 1.985 22 3 6
C -2.075 0.658 1.617 -4 21 5
C -1.855 -1.139 -0.832 -2332 -308 -9
C 1.413 0.226 -1.200 -6 10 25
O 1.272 -0.883 -1.699 -8 -17 -13
C 1.969 1.386 -2.031 -17 -7 -14
N 2.290 1.028 -3.396 47 -12 12
H 1.452 2.539 0.061 0 -7 11
H 2.222 1.663 1.393 17 1 12
H 0.481 1.970 1.411 3 -3 5
H 1.085 -1.555 0.542 -2 12 9
H 0.986 -0.479 1.934 -6 -1 9
H -2.721 -2.527 2.029 -7 2 0
H -1.290 -2.206 3.007 -6 2 -8
H -1.176 -3.253 1.593 -1 1 -3
H -3.158 0.525 1.662 9 -5 -5
H -1.882 1.534 0.996 3 -3 3
H -1.728 0.875 2.628 4 2 2
H -3.045 -1.299 -0.854 2611 352 41
H -1.376 -2.008 -1.281 -91 -36 -17
H -1.617 -0.280 -1.460 -101 1 -24
H 1.240 2.198 -2.043 1 6 1
H 2.864 1.780 -1.549 9 5 8
H 2.958 0.267 -3.382 -17 18 -1
H 1.467 0.628 -3.828 -20 -9 -9